Calculated reaction energies (isolated molecules, 298.15 K, machine-learned potential, ±0.9 kcal/mol):

{"reaction": "NS(=O)(=O)C=Cc1ccc2ncc(Cl)nc2c1 + Br (hydrogen bromide) = NS(=O)(=O)C(Br)Cc1ccc2ncc(Cl)nc2c1", "type": "addition of hydrogen bromide to the C=C bond", "heat_of_reaction_kcal_per_mol": -13.3}
{"reaction": "NS(=O)(=O)C=Cc1ccc2ncc(Cl)nc2c1 + O (water) = NS(=O)(=O)C(O)Cc1ccc2ncc(Cl)nc2c1", "type": "addition of water to the C=C bond", "heat_of_reaction_kcal_per_mol": -10.0}
{"reaction": "NS(=O)(=O)C=Cc1ccc2ncc(Cl)nc2c1 + O[N+](=O)[O-] (nitric acid) = NS(=O)(=O)C=Cc1ccc2nc([N+](=O)[O-])c(Cl)nc2c1 + O (water)", "type": "nitration of the aromatic ring with nitric acid", "heat_of_reaction_kcal_per_mol": -20.8}
{"reaction": "NS(=O)(=O)C=Cc1ccc2ncc(Cl)nc2c1 + [H][H] (hydrogen) = NS(=O)(=O)CCc1ccc2ncc(Cl)nc2c1", "type": "hydrogenation of the C=C bond", "heat_of_reaction_kcal_per_mol": -29.6}
{"reaction": "NS(=O)(=O)C=Cc1ccc2ncc(Cl)nc2c1 + ClCl (chlorine) = NS(=O)(=O)C=Cc1ccc2nc(Cl)c(Cl)nc2c1 + Cl (hydrogen chloride)", "type": "chlorination of the aromatic ring", "heat_of_reaction_kcal_per_mol": -26.9}
{"reaction": "NS(=O)(=O)C=Cc1ccc2ncc(Cl)nc2c1 + BrBr (bromine) = NS(=O)(=O)C(Br)C(Br)c1ccc2ncc(Cl)nc2c1", "type": "addition of bromine to the C=C bond", "heat_of_reaction_kcal_per_mol": -20.7}
{"reaction": "NS(=O)(=O)C=Cc1ccc2ncc(Cl)nc2c1 + O (water) = NS(=O)(=O)CC(O)c1ccc2ncc(Cl)nc2c1", "type": "addition of water to the C=C bond", "heat_of_reaction_kcal_per_mol": -11.8}
{"reaction": "NS(=O)(=O)C=Cc1ccc2ncc(Cl)nc2c1 + Br (hydrogen bromide) = NS(=O)(=O)CC(Br)c1ccc2ncc(Cl)nc2c1", "type": "addition of hydrogen bromide to the C=C bond", "heat_of_reaction_kcal_per_mol": -15.5}
{"reaction": "NS(=O)(=O)C=Cc1ccnc(C(F)(F)F)n1 + ClCl (chlorine) = NS(=O)(=O)C=Cc1nc(C(F)(F)F)ncc1Cl + Cl (hydrogen chloride)", "type": "chlorination of the aromatic ring", "heat_of_reaction_kcal_per_mol": -26.4}
{"reaction": "NS(=O)(=O)C=Cc1ccnc(C(F)(F)F)n1 + Cl (hydrogen chloride) = NS(=O)(=O)C(Cl)Cc1ccnc(C(F)(F)F)n1", "type": "addition of hydrogen chloride to the C=C bond", "heat_of_reaction_kcal_per_mol": -12.7}
{"reaction": "NS(=O)(=O)C=Cc1ccnc(C(F)(F)F)n1 + BrBr (bromine) = NS(=O)(=O)C(Br)C(Br)c1ccnc(C(F)(F)F)n1", "type": "addition of bromine to the C=C bond", "heat_of_reaction_kcal_per_mol": -21.1}
{"reaction": "NS(=O)(=O)C=Cc1ccnc(C(F)(F)F)n1 + O[N+](=O)[O-] (nitric acid) = NS(=O)(=O)C=Cc1cc([N+](=O)[O-])nc(C(F)(F)F)n1 + O (water)", "type": "nitration of the aromatic ring with nitric acid", "heat_of_reaction_kcal_per_mol": -24.0}
{"reaction": "NS(=O)(=O)C=Cc1ccnc(C(F)(F)F)n1 + C=CC=C (1,3-butadiene) = NS(=O)(=O)C1CC=CCC1c1ccnc(C(F)(F)F)n1", "type": "Diels-Alder reaction with 1,3-butadiene", "heat_of_reaction_kcal_per_mol": -42.7}
{"reaction": "NS(=O)(=O)C=Cc1ccnc(C(F)(F)F)n1 + C (methane) = Cc1nccc(C=CS(N)(=O)=O)n1 + FC(F)F (fluoroform)", "type": "exchange of groups with methane", "heat_of_reaction_kcal_per_mol": -1.9}
{"reaction": "NS(=O)(=O)C=Cc1ccnc(C(F)(F)F)n1 + O (water) = NS(=O)(=O)C(O)Cc1ccnc(C(F)(F)F)n1", "type": "addition of water to the C=C bond", "heat_of_reaction_kcal_per_mol": -14.5}
{"reaction": "NS(=O)(=O)C=Cc1ccnc(C(F)(F)F)n1 + Cl (hydrogen chloride) = NS(=O)(=O)CC(Cl)c1ccnc(C(F)(F)F)n1", "type": "addition of hydrogen chloride to the C=C bond", "heat_of_reaction_kcal_per_mol": -14.0}
{"reaction": "NS(=O)(=O)C=Cc1csnc1F + [H][H] (hydrogen) = NS(=O)(=O)CCc1csnc1F", "type": "hydrogenation of the C=C bond", "heat_of_reaction_kcal_per_mol": -30.6}
{"reaction": "NS(=O)(=O)C=Cc1csnc1F + Cl (hydrogen chloride) = NS(=O)(=O)C(Cl)Cc1csnc1F", "type": "addition of hydrogen chloride to the C=C bond", "heat_of_reaction_kcal_per_mol": -11.3}
{"reaction": "NS(=O)(=O)C=Cc1csnc1F + Br (hydrogen bromide) = NS(=O)(=O)CC(Br)c1csnc1F", "type": "addition of hydrogen bromide to the C=C bond", "heat_of_reaction_kcal_per_mol": -14.4}
{"reaction": "NS(=O)(=O)C=Cc1csnc1F + Cl (hydrogen chloride) = NS(=O)(=O)CC(Cl)c1csnc1F", "type": "addition of hydrogen chloride to the C=C bond", "heat_of_reaction_kcal_per_mol": -12.8}
{"reaction": "NS(=O)(=O)C=Cc1csnc1F + O (water) = NS(=O)(=O)CC(O)c1csnc1F", "type": "addition of water to the C=C bond", "heat_of_reaction_kcal_per_mol": -12.4}
{"reaction": "NS(=O)(=O)C=Cc1csnc1F + O (water) = NS(=O)(=O)C(O)Cc1csnc1F", "type": "addition of water to the C=C bond", "heat_of_reaction_kcal_per_mol": -10.7}
{"reaction": "NS(=O)(=O)C=Cc1csnc1F + C=CC=C (1,3-butadiene) = NS(=O)(=O)C1CC=CCC1c1csnc1F", "type": "Diels-Alder reaction with 1,3-butadiene", "heat_of_reaction_kcal_per_mol": -41.1}
{"reaction": "NS(=O)(=O)C=Cc1csnc1F + C (methane) = C=CS(N)(=O)=O + Cc1csnc1F", "type": "exchange of groups with methane", "heat_of_reaction_kcal_per_mol": 6.3}